**Deprotonation enthalpies of CC(Br)=CCN, calculated (isolated molecules, 298.15 K, machine-learned potential, ±0.4 kcal/mol)**

ion formed      atom  deprotonation enthalpy (kcal/mol)
CC(Br)=CC[NH-]  N     388.2